Calculated positions (Å) and forces (kJ/mol/Å, ±0.9), distorted molecules. Atoms in the order of the SMILES, hydrogens last

## N#CCCCCc1ccc(C#N)cc1

Energy above the relaxed shape: 32.4 kJ/mol

26
positions, forces
N 2.963 -0.580 2.881 19.0 54.0 37.4
C 2.502 -1.377 2.192 -36.0 -129.5 -77.2
C 1.935 -2.443 1.303 -33.8 127.4 117.4
C 0.779 -1.882 0.509 -13.3 -13.8 -110.7
C -0.332 -1.363 1.348 -214.8 -139.5 24.7
C -1.526 -0.824 0.526 8.7 30.9 58.4
C -1.107 0.386 -0.271 -130.0 -74.1 -72.0
C -0.861 1.600 0.334 66.1 2.6 79.8
C -0.430 2.694 -0.398 -62.3 -66.2 93.9
C -0.383 2.579 -1.756 123.7 199.4 -159.7
C 0.095 3.739 -2.536 -68.2 -89.7 63.5
N 0.395 4.682 -3.135 16.3 9.0 -10.7
C -0.673 1.409 -2.413 -40.8 -49.2 -58.9
C -1.090 0.318 -1.666 68.3 -62.4 -58.1
H 1.586 -3.257 1.934 14.2 -10.7 3.6
H 2.710 -2.769 0.663 78.4 -48.4 -55.2
H 1.098 -1.091 -0.159 42.9 28.4 -3.9
H 0.401 -2.642 -0.180 1.2 -21.9 18.3
H -0.763 -2.198 1.960 51.9 56.9 -18.5
H 0.011 -0.613 2.009 37.2 80.0 76.9
H -2.379 -0.562 1.189 66.0 -3.7 -17.7
H -1.921 -1.614 -0.112 18.1 3.2 -24.1
H -0.879 1.651 1.419 -10.2 10.7 -9.7
H -0.178 3.588 0.110 19.7 72.5 18.0
H -0.588 1.378 -3.500 -7.6 -11.8 34.9
H -1.251 -0.630 -2.204 -14.6 45.9 49.7

## C[S@@](=O)[C@@H](F)C[Si](C)(C)C

Energy above the relaxed shape: 23.3 kJ/mol

25
positions, forces
C 2.555 -2.187 1.713 85.6 60.6 38.5
S 0.875 -1.742 1.336 8.4 -193.1 -91.6
O 0.567 -0.573 2.129 -48.6 182.6 106.1
C 1.201 -1.140 -0.348 79.0 21.2 -67.7
F 1.830 -2.200 -1.046 -39.4 37.0 35.5
C -0.029 -0.679 -1.100 61.6 -37.3 129.7
Si -0.956 0.829 -0.469 -101.2 22.1 -18.8
C -2.278 0.393 0.812 127.8 122.9 52.8
C -1.852 1.447 -2.014 -35.9 6.2 25.0
C 0.247 2.110 0.115 -123.1 56.9 77.4
H 2.589 -2.533 2.751 -24.3 -3.9 -22.6
H 2.879 -2.981 1.045 10.8 10.1 -3.8
H 3.204 -1.273 1.671 -53.7 -74.3 -25.0
H 1.963 -0.353 -0.239 -22.2 -11.0 -4.2
H 0.271 -0.480 -2.102 35.4 27.9 -82.5
H -0.676 -1.529 -1.147 -68.9 -54.6 -8.8
H -2.928 -0.352 0.435 -58.6 -91.5 -23.5
H -1.773 0.087 1.751 -50.4 3.2 -48.6
H -2.891 1.290 1.006 26.6 -27.7 0.3
H -1.140 1.763 -2.771 10.7 -8.0 -20.3
H -2.474 2.331 -1.797 13.2 -32.6 2.7
H -2.512 0.669 -2.439 30.5 31.5 13.4
H 0.694 1.805 1.044 42.6 -25.9 28.1
H -0.264 3.063 0.349 5.8 -37.9 -24.4
H 0.976 2.323 -0.622 88.3 15.7 -67.9

## N[C@@H](Cl)C(=O)NCc1ccc(Cl)cc1

Energy above the relaxed shape: 497.1 kJ/mol

24
positions, forces
N -3.087 1.207 2.441 811.3 -151.6 101.6
C -2.424 1.589 1.236 -609.7 313.4 558.8
Cl -2.556 3.591 1.282 52.0 -58.4 -60.8
C -1.136 1.257 1.078 1198.6 -71.9 19.8
O -0.316 1.083 2.077 -324.3 2.6 -273.5
N -0.478 1.379 -0.223 -334.6 -40.3 348.3
C 0.969 1.146 -0.400 -231.3 -42.6 -182.9
C 1.242 -0.296 -0.681 -112.0 25.2 -313.8
C 1.090 -1.210 0.314 118.7 36.1 -279.6
C 1.351 -2.482 -0.120 -16.6 -459.9 819.2
C 1.653 -2.942 -1.285 174.7 -163.4 -511.2
Cl 2.067 -4.707 -1.648 -48.7 199.8 58.5
C 1.771 -2.010 -2.373 -227.2 49.4 747.5
C 1.389 -0.752 -2.135 42.1 394.4 405.8
H -2.359 1.326 3.274 -235.4 -42.6 -222.1
H -3.981 1.389 2.655 -345.4 119.9 23.0
H -3.058 1.414 0.513 -267.3 -72.3 -402.7
H -1.143 1.591 -0.977 112.6 -21.5 18.0
H 1.569 1.436 0.397 41.4 99.2 158.0
H 1.062 1.801 -1.241 127.6 12.9 -66.8
H 0.992 -0.982 1.308 -42.5 57.0 202.7
H 1.461 -3.338 0.899 -56.4 227.9 -321.7
H 1.911 -2.209 -3.260 170.6 -276.3 -827.6
H 1.416 0.145 -2.801 1.5 -136.8 1.5

## C#CC[C@H]1CC[C@@H]([N+](=O)[O-])CC1

Energy above the relaxed shape: 651.1 kJ/mol

25
positions, forces
C -2.464 -0.003 -3.369 -1070.0 -165.5 -387.6
C -1.458 -0.003 -2.831 64.7 -15.9 -5.1
C -0.214 -0.002 -2.494 531.4 605.6 856.5
C -0.053 -0.424 -0.940 -619.2 544.3 -58.6
C 1.186 -0.291 -0.422 732.6 -180.5 232.6
C 1.440 -0.822 1.160 -332.0 -382.9 -665.7
C 0.477 -0.177 1.985 224.0 188.7 -66.5
N 0.816 1.249 2.310 597.5 248.3 -93.0
O 2.029 1.645 2.042 -219.0 -193.0 -47.9
O 0.182 2.001 2.974 -301.4 -13.0 84.3
C -0.835 -0.301 1.607 -535.0 -67.5 -557.7
C -1.057 0.346 0.106 -119.8 -296.3 -152.9
H -3.543 -0.363 -3.650 276.2 132.7 50.6
H 0.553 -0.377 -2.975 306.4 -228.4 -287.9
H 0.184 1.179 -2.272 -100.0 -236.8 -114.6
H -0.317 -1.341 -0.943 -198.0 -636.2 18.6
H 1.720 -1.079 -1.098 71.9 183.6 118.5
H 1.553 0.737 -0.410 45.1 -16.7 -52.2
H 1.193 -2.080 0.971 43.0 342.2 118.9
H 2.396 -0.748 1.416 369.8 46.2 95.4
H 0.587 -0.514 2.887 48.9 -223.5 538.4
H -1.194 -1.386 1.456 53.2 166.4 89.9
H -1.424 0.318 2.208 -138.9 20.7 122.8
H -0.723 1.321 0.033 64.5 226.8 42.0
H -2.166 0.387 -0.309 204.0 -49.2 121.1

## C#C[C@@H]1C[C@@H]1/C=C/CC(C)=O

Energy above the relaxed shape: 684.9 kJ/mol

23
positions, forces
C -0.385 2.878 -1.723 388.0 227.2 -496.2
C -0.971 2.439 -0.818 -489.0 -161.4 453.4
C -1.914 2.014 0.270 515.3 -79.3 62.6
C -1.215 2.148 1.697 -996.2 -156.0 108.4
C -1.138 0.850 1.122 -389.2 -271.6 111.8
C 0.154 0.196 0.831 -287.9 -427.6 42.4
C 0.289 -1.223 0.917 65.3 1215.6 -101.1
C 1.486 -1.662 0.601 243.8 -406.1 -376.8
C 1.426 -2.777 -0.469 -700.4 1833.1 -329.6
C 0.887 -1.984 -1.874 -44.1 -1.7 -117.2
O 1.815 -3.727 -0.724 682.5 -1670.2 -95.2
H 0.269 3.262 -2.540 -109.2 -63.1 128.0
H -2.974 1.966 0.201 -31.5 -1.9 -31.0
H -2.028 2.484 2.529 204.0 -132.0 -175.1
H -0.476 2.698 1.731 701.1 508.1 12.3
H -2.039 0.149 1.597 267.0 130.1 -131.2
H 0.911 0.745 0.397 155.5 116.9 -58.3
H -0.449 -1.705 1.202 -633.7 -465.4 259.9
H 2.239 -1.085 0.240 160.3 220.7 -91.1
H 1.879 -2.326 1.154 310.8 -371.5 603.0
H 1.393 -0.998 -2.167 -41.7 -121.1 84.7
H -0.203 -1.726 -1.793 83.8 -33.1 -24.9
H 1.085 -2.706 -2.769 -54.3 110.1 161.4

## CC#CCc1cccc(CN)c1

Energy above the relaxed shape: 675.2 kJ/mol

25
positions, forces
C -1.945 -0.520 -3.819 -212.3 -103.5 -363.1
C -0.749 -0.201 -3.246 -161.7 -85.3 -43.2
C 0.090 0.294 -2.621 772.4 225.8 589.7
C 1.442 0.602 -1.591 -159.6 -589.2 -618.8
C 1.313 0.430 -0.238 -331.6 -65.9 620.5
C 2.469 0.610 0.732 -306.5 -5.7 -817.1
C 2.232 0.631 1.982 179.1 -32.5 812.9
C 1.013 0.326 2.689 77.6 49.4 -1889.5
C -0.144 0.258 1.761 206.1 -225.5 152.4
C -1.414 -0.153 2.520 -60.3 -363.5 -1520.0
N -1.762 -1.578 2.457 -45.2 105.1 10.3
C -0.053 0.157 0.267 805.7 164.4 629.5
H -1.760 -0.405 -4.923 -63.9 -68.5 64.5
H -2.725 0.175 -3.632 -57.7 76.3 51.0
H -2.335 -1.501 -3.570 17.2 -22.4 -20.6
H 1.757 1.433 -1.976 170.9 525.4 -137.3
H 2.277 -0.101 -1.978 -133.4 55.9 26.0
H 3.339 0.919 0.189 72.8 -10.8 47.9
H 3.215 0.804 2.601 -195.2 -18.7 -67.7
H 0.884 0.370 3.542 -183.3 57.7 1409.6
H -2.147 0.345 1.840 -34.6 -12.6 106.0
H -1.450 0.181 3.327 -50.6 479.9 1223.5
H -0.996 -2.018 2.887 94.8 -123.1 42.2
H -1.791 -1.864 1.488 12.8 -8.6 5.4
H -0.883 0.216 -0.232 -413.3 -4.3 -314.3

## C=C[C@@H](CC(C)=O)S/C=C\c1ccc(F)cc1

Energy above the relaxed shape: 27.6 kJ/mol

32
positions, forces
C -2.073 -2.962 2.890 22.5 29.3 31.9
C -1.832 -1.648 2.950 60.3 -48.9 -51.7
C -0.605 -0.967 2.391 -49.0 10.6 -42.6
C 0.520 -1.913 1.907 -165.1 6.6 24.1
C 1.736 -1.132 1.534 4.9 -83.7 -114.9
C 2.212 -1.265 0.079 -9.4 -34.9 153.9
O 2.287 -0.468 2.369 56.9 59.3 31.8
S -1.240 0.106 0.990 22.6 -61.6 62.0
C 0.004 1.322 1.011 -51.7 14.9 -70.9
C 0.381 2.047 -0.055 127.7 43.5 112.5
C 0.033 1.941 -1.437 10.8 14.4 -5.3
C -1.212 1.518 -1.828 -133.0 -87.4 -166.0
C -1.505 1.352 -3.196 66.6 56.7 19.0
C -0.531 1.701 -4.135 -135.8 -27.5 -26.2
F -0.854 1.609 -5.452 23.5 -3.8 49.6
C 0.698 2.185 -3.774 69.5 -5.4 3.1
C 0.971 2.286 -2.412 -3.7 -0.7 -65.7
H -1.356 -3.665 2.496 4.0 -2.1 -14.9
H -2.960 -3.377 3.334 -20.6 -3.2 -2.0
H -2.563 -0.990 3.373 -27.2 26.8 18.6
H -0.231 -0.256 3.132 14.3 -11.2 -5.7
H 0.740 -2.553 2.759 26.0 -17.4 0.3
H 0.107 -2.520 1.087 33.9 14.7 20.1
H 3.116 -0.674 0.031 10.6 0.6 -56.9
H 2.365 -2.333 -0.148 15.0 42.9 9.4
H 1.398 -0.929 -0.544 -10.1 35.5 -40.3
H 0.436 1.533 1.966 20.5 5.0 40.5
H 1.179 2.757 0.159 -11.6 -1.9 -0.4
H -2.021 1.256 -1.155 32.5 21.4 21.1
H -2.482 1.040 -3.520 -9.6 -11.2 -9.8
H 1.442 2.414 -4.544 -34.1 1.1 41.6
H 1.945 2.625 -2.136 38.7 17.4 34.0